**Isomers, calculated (gas phase, 298.15 K)**

**C8H13NO2S3 (±0.2 kcal/mol)**

isomer,relative enthalpy (kcal/mol)
CS(=O)(=O)[C@@H]1CCSC[C@@H]1SCC#N,2.3
CS(=O)(=O)[C@@H]1CCSC[C@H]1SCC#N,0.0

**C13H24N5O2PS2 (±0.3 kcal/mol)**

isomer,relative enthalpy (kcal/mol)
CP(C)[C@@]12CCCN[C@@]1(S(=O)(=O)c1ncsn1)C[C@H](NN)CC2,10.8
CP(C)[C@@]12CCCN[C@@]1(S(=O)(=O)c1ncsn1)C[C@@H](NN)CC2,8.4
CP(C)[C@@]12CCCN[C@]1(S(=O)(=O)c1ncsn1)C[C@H](NN)CC2,5.5
CP(C)[C@@]12CCCN[C@]1(S(=O)(=O)c1ncsn1)C[C@@H](NN)CC2,0.0

**C4H10N2O3 (±0.19 kcal/mol)**

isomer,relative enthalpy (kcal/mol)
NC[C@@H](O)[C@H](O)C(N)=O,0.6
NC[C@@H](O)[C@@H](O)C(N)=O,0.0

**C15H11NOS (±0.8 kcal/mol)**

isomer,relative enthalpy (kcal/mol)
N#C[C@@H](Cc1ccoc1)c1ccccc1C#CS,48.9
N#Cc1ccc([C@@H](C=O)/C=C/c2cccs2)cc1,17.7
N#Cc1ccc(/C=C/C(=O)Cc2cccs2)cc1,10.9
c1ccc(Oc2ccc(-c3ccncc3)s2)cc1,8.7
c1ccc(Oc2ncccc2-c2cccs2)cc1,0.0

**C5H4FN3O (±0.2 kcal/mol)**

isomer,relative enthalpy (kcal/mol)
O/N=C\c1ccnc(F)n1,2.5
O/N=C/c1ccnc(F)n1,0.0

**C6H11ClO2S (±0.2 kcal/mol)**

isomer,relative enthalpy (kcal/mol)
CC(=O)[C@@H](Cl)CC[S@](C)=O,0.7
CC(=O)[C@@H](Cl)CC[S@@](C)=O,0.0

**C6H7BrF2 (±0.4 kcal/mol)**

isomer,relative enthalpy (kcal/mol)
C#C[C@@H](Br)CCC(F)F,30.2
C#CCC[C@@H](Br)C(F)F,29.0
FC(F)[C@@H]1C[C@H]1/C=C\Br,23.2
FC(F)[C@@H]1CCC=C1Br,0.0

**C3H5N3O4 (±0.5 kcal/mol)**

isomer,relative enthalpy (kcal/mol)
O=[N+]([O-])C/C=N/C[N+](=O)[O-],197.8
NC(=O)N(C(N)=O)C(=O)O,0.0